**Tautomeric equilibria, computed (isolated molecules, 298.15 K, from a machine-learned potential, ±1.5 kJ/mol)**

{"tautomer_a": "C=CC(C=O)OC(C)=N", "tautomer_b": "C=CC(=CO)OC(C)=N", "delta_h_a_to_b_kj_per_mol": 6, "delta_g_a_to_b_kj_per_mol": 9}
{"tautomer_a": "NC(=O)C1CCSC1", "tautomer_b": "N=C(O)C1CCSC1", "delta_h_a_to_b_kj_per_mol": 49, "delta_g_a_to_b_kj_per_mol": 49}
{"tautomer_a": "NC(=O)C1CCSC1", "tautomer_b": "NC(O)=C1CCSC1", "delta_h_a_to_b_kj_per_mol": 101, "delta_g_a_to_b_kj_per_mol": 98}
{"tautomer_a": "c1nc2c(o1)CCN2", "tautomer_b": "C1=NC2=NCCC2O1", "delta_h_a_to_b_kj_per_mol": -15, "delta_g_a_to_b_kj_per_mol": -14}
{"tautomer_a": "C=CC(Cl)OC(C)=O", "tautomer_b": "C=CC(Cl)OC(=C)O", "delta_h_a_to_b_kj_per_mol": 107, "delta_g_a_to_b_kj_per_mol": 110}
{"tautomer_a": "O=C(CF)CC(F)(F)F", "tautomer_b": "OC(=CF)CC(F)(F)F", "delta_h_a_to_b_kj_per_mol": 32, "delta_g_a_to_b_kj_per_mol": 34}
{"tautomer_a": "O=C(CF)CC(F)(F)F", "tautomer_b": "OC(=CC(F)(F)F)CF", "delta_h_a_to_b_kj_per_mol": 30, "delta_g_a_to_b_kj_per_mol": 33}
{"tautomer_a": "O=C(OCF)C(O)CO", "tautomer_b": "OCC(O)=C(O)OCF", "delta_h_a_to_b_kj_per_mol": 98, "delta_g_a_to_b_kj_per_mol": 98}
{"tautomer_a": "O=C(OCF)C(O)CO", "tautomer_b": "OC=C(O)C(O)OCF", "delta_h_a_to_b_kj_per_mol": 82, "delta_g_a_to_b_kj_per_mol": 81}
{"tautomer_a": "O=C(OCF)C(O)CO", "tautomer_b": "O=C(CO)C(O)OCF", "delta_h_a_to_b_kj_per_mol": 50, "delta_g_a_to_b_kj_per_mol": 49}
{"tautomer_a": "O=C(OCF)C(O)CO", "tautomer_b": "O=CC(O)C(O)OCF", "delta_h_a_to_b_kj_per_mol": 55, "delta_g_a_to_b_kj_per_mol": 56}
{"tautomer_a": "C=CCC(=O)COO", "tautomer_b": "C=CCC(O)=COO", "delta_h_a_to_b_kj_per_mol": 37, "delta_g_a_to_b_kj_per_mol": 34}
{"tautomer_a": "C=CCC(=O)COO", "tautomer_b": "CC=CC(O)=COO", "delta_h_a_to_b_kj_per_mol": 13, "delta_g_a_to_b_kj_per_mol": 10}
{"tautomer_a": "C=CCC(=O)COO", "tautomer_b": "C=CC=C(O)COO", "delta_h_a_to_b_kj_per_mol": 25, "delta_g_a_to_b_kj_per_mol": 26}
{"tautomer_a": "C=CCC(=O)COO", "tautomer_b": "CC=CC(=O)COO", "delta_h_a_to_b_kj_per_mol": -19, "delta_g_a_to_b_kj_per_mol": -18}
{"tautomer_a": "CCC=NCC=O", "tautomer_b": "CCC=NC=CO", "delta_h_a_to_b_kj_per_mol": 18, "delta_g_a_to_b_kj_per_mol": 21}
{"tautomer_a": "C=COC(=O)CF", "tautomer_b": "C=COC(O)=CF", "delta_h_a_to_b_kj_per_mol": 108, "delta_g_a_to_b_kj_per_mol": 110}
{"tautomer_a": "Nc1ccc(CO)[nH]1", "tautomer_b": "N=C1CC=C(CO)N1", "delta_h_a_to_b_kj_per_mol": 27, "delta_g_a_to_b_kj_per_mol": 30}
{"tautomer_a": "Nc1ccc(CO)[nH]1", "tautomer_b": "NC1=NC(CO)=CC1", "delta_h_a_to_b_kj_per_mol": 15, "delta_g_a_to_b_kj_per_mol": 18}
{"tautomer_a": "C=CCNC(=O)NCN", "tautomer_b": "C=CCNC(O)=NCN", "delta_h_a_to_b_kj_per_mol": 56, "delta_g_a_to_b_kj_per_mol": 57}
{"tautomer_a": "C=CCNC(=O)NCN", "tautomer_b": "C=CCN=C(O)NCN", "delta_h_a_to_b_kj_per_mol": 71, "delta_g_a_to_b_kj_per_mol": 72}
{"tautomer_a": "Nc1ncccc1C=O", "tautomer_b": "N=c1[nH]cccc1C=O", "delta_h_a_to_b_kj_per_mol": 70, "delta_g_a_to_b_kj_per_mol": 70}
{"tautomer_a": "Nc1ncccc1C=O", "tautomer_b": "N=C1N=CC=CC1C=O", "delta_h_a_to_b_kj_per_mol": 157, "delta_g_a_to_b_kj_per_mol": 154}